## Computed isomers (gas phase, 298.15 K)

### C17H23NO2S (±1.3 kJ/mol)

{"isomer": "O=S(=O)(c1ccc2c(c1)CCC2)[C@@]12CCC[C@H]1CNCC2", "enthalpy_above_the_lowest_of_these_kj_per_mol": 26}
{"isomer": "O=S(=O)(c1ccc2c(c1)CCC2)[C@@]12CCC[C@@H]1CNCC2", "enthalpy_above_the_lowest_of_these_kj_per_mol": 0}

### C10H18O2 (±0.9 kJ/mol)

{"isomer": "COCC(=O)/C=C\\CC(C)(C)C", "enthalpy_above_the_lowest_of_these_kj_per_mol": 8}
{"isomer": "COCC(=O)/C=C/CC(C)(C)C", "enthalpy_above_the_lowest_of_these_kj_per_mol": 0}

### C9H19BClN2O3P (±1.1 kJ/mol)

{"isomer": "CP(C)[C@@H]1CN[C@](N)(Cl)C[C@@H]1C(=O)CB(O)O", "enthalpy_above_the_lowest_of_these_kj_per_mol": 12}
{"isomer": "CP(C)[C@@H]1CN[C@@](N)(Cl)C[C@@H]1C(=O)CB(O)O", "enthalpy_above_the_lowest_of_these_kj_per_mol": 11}
{"isomer": "CP(C)[C@@H]1CN[C@@](N)(Cl)C[C@H]1C(=O)CB(O)O", "enthalpy_above_the_lowest_of_these_kj_per_mol": 8}
{"isomer": "CP(C)[C@@H]1CN[C@](N)(Cl)C[C@H]1C(=O)CB(O)O", "enthalpy_above_the_lowest_of_these_kj_per_mol": 0}

### C10H16BNO5S (±1.2 kJ/mol)

{"isomer": "CCOB(O)[C@@H]1CCC[C@@H]1S(=O)(=O)c1ccno1", "enthalpy_above_the_lowest_of_these_kj_per_mol": 20}
{"isomer": "CCOB(O)[C@@H]1CCC[C@H]1S(=O)(=O)c1ccno1", "enthalpy_above_the_lowest_of_these_kj_per_mol": 0}

### C8H6F3NO (±1 kJ/mol)

{"isomer": "FC(F)(F)O/N=C\\c1ccccc1", "enthalpy_above_the_lowest_of_these_kj_per_mol": 10}
{"isomer": "FC(F)(F)O/N=C/c1ccccc1", "enthalpy_above_the_lowest_of_these_kj_per_mol": 0}

### C9H12O2 (±0.9 kJ/mol)

{"isomer": "O[C@@H]1CC[C@@H](c2ccco2)C1", "enthalpy_above_the_lowest_of_these_kj_per_mol": 2}
{"isomer": "O[C@@H]1CC[C@H](c2ccco2)C1", "enthalpy_above_the_lowest_of_these_kj_per_mol": 0}

### C12H14ClF3N2S (±1.2 kJ/mol)

{"isomer": "NN(c1ccccc1C[C@@H]1CS[C@H](Cl)C1)C(F)(F)F", "enthalpy_above_the_lowest_of_these_kj_per_mol": 8}
{"isomer": "NN(c1ccccc1C[C@@H]1CS[C@@H](Cl)C1)C(F)(F)F", "enthalpy_above_the_lowest_of_these_kj_per_mol": 0}

### C6H5N3O (±1.9 kJ/mol)

{"isomer": "C#C[C@@H](O)c1cncnn1", "enthalpy_above_the_lowest_of_these_kj_per_mol": 129}
{"isomer": "N#Cc1cncc(NO)c1", "enthalpy_above_the_lowest_of_these_kj_per_mol": 0}